# Conformers (calculated, isolated molecules, atoms numbered as in the SMILES, hydrogens last, ±0.4 kJ/mol)

## C=CCS/C=C\[N+](=O)[O-]

| conformer | shape | relative energy (kJ/mol) |
| --- | --- | --- |
| 1 | C1-C2-C3-S4 -118°; C2-C3-S4-C5 62°; C3-S4-C5-C6 178°; C5-C6-N7-O8 1° | 0.00 |
| 2 | C1-C2-C3-S4 2°; C2-C3-S4-C5 71°; C3-S4-C5-C6 -180°; C5-C6-N7-O8 -1° | 5.40 |
| 3 | C1-C2-C3-S4 -116°; C2-C3-S4-C5 -76°; C3-S4-C5-C6 178°; C5-C6-N7-O8 -179° | 7.35 |

## C=CCS/C=C/[Si](C)(C)C

| conformer | shape | relative energy (kJ/mol) |
| --- | --- | --- |
| 1 | C1-C2-C3-S4 -117°; C2-C3-S4-C5 63°; C3-S4-C5-C6 169°; C5-C6-Si7-C8 122° | 0.00 |
| 2 | C1-C2-C3-S4 -117°; C2-C3-S4-C5 64°; C3-S4-C5-C6 -174°; C5-C6-Si7-C8 122° | 0.27 |
| 3 | C1-C2-C3-S4 2°; C2-C3-S4-C5 71°; C3-S4-C5-C6 177°; C5-C6-Si7-C8 -125° | 4.60 |
| 4 | C1-C2-C3-S4 -118°; C2-C3-S4-C5 -74°; C3-S4-C5-C6 161°; C5-C6-Si7-C8 -119° | 5.52 |
| 5 | C1-C2-C3-S4 -120°; C2-C3-S4-C5 -74°; C3-S4-C5-C6 154°; C5-C6-Si7-C8 -2° | 5.76 |

## C=CCS/C=C/c1ccc(C(F)(F)F)cc1

| conformer | shape | relative energy (kJ/mol) |
| --- | --- | --- |
| 1 | C1-C2-C3-S4 -116°; C2-C3-S4-C5 64°; C3-S4-C5-C6 153°; C5-C6-C7-C8 167°; C9-C10-C11-F12 -103° | 0.00 |
| 2 | C1-C2-C3-S4 -117°; C2-C3-S4-C5 64°; C3-S4-C5-C6 153°; C5-C6-C7-C8 166°; C9-C10-C11-F12 -22° | 0.01 |
| 3 | C1-C2-C3-S4 -116°; C2-C3-S4-C5 65°; C3-S4-C5-C6 -159°; C5-C6-C7-C8 -164°; C9-C10-C11-F12 -82° | 1.91 |
| 4 | C1-C2-C3-S4 6°; C2-C3-S4-C5 70°; C3-S4-C5-C6 161°; C5-C6-C7-C8 -16°; C9-C10-C11-F12 26° | 6.03 |
| 5 | C1-C2-C3-S4 -2°; C2-C3-S4-C5 -70°; C3-S4-C5-C6 175°; C5-C6-C7-C8 6°; C9-C10-C11-F12 33° | 6.09 |

## C=CCS/C=C/c1ccc([N+](=O)[O-])cc1

| conformer | shape | relative energy (kJ/mol) |
| --- | --- | --- |
| 1 | C1-C2-C3-S4 116°; C2-C3-S4-C5 -64°; C3-S4-C5-C6 -160°; C5-C6-C7-C8 8°; C9-C10-N11-O12 -1° | 0.00 |
| 2 | C1-C2-C3-S4 -117°; C2-C3-S4-C5 63°; C3-S4-C5-C6 166°; C5-C6-C7-C8 179°; C9-C10-N11-O12 -179° | 0.36 |
| 3 | C1-C2-C3-S4 2°; C2-C3-S4-C5 69°; C3-S4-C5-C6 -161°; C5-C6-C7-C8 -167°; C9-C10-N11-O12 0° | 5.77 |
| 4 | C1-C2-C3-S4 -6°; C2-C3-S4-C5 -70°; C3-S4-C5-C6 -161°; C5-C6-C7-C8 -164°; C9-C10-N11-O12 1° | 5.93 |
| 5 | C1-C2-C3-S4 -113°; C2-C3-S4-C5 -169°; C3-S4-C5-C6 173°; C5-C6-C7-C8 -6°; C9-C10-N11-O12 1° | 8.61 |